# Computed reaction thermochemistry (isolated molecules, 298.15 K, ±3 kJ/mol)

reaction	heat of reaction (kJ/mol)
C#Cn1nnc(O)c1N + hydrogen ([H][H]) → C=Cn1nnc(O)c1N	-218.7
C#Cn1nnc2c1SC2 + chlorine (ClCl) → C#Cn1nnc2c1SC2Cl + hydrogen chloride (Cl)	-105.2
C#Cn1nnc2c1SC2 + hydrogen ([H][H]) → C=Cn1nnc2c1SC2	-225.7
C#Cn1nnc2c1SC2 + hydrogen peroxide (OO) → C#Cn1nnc2c1S(=O)C2 + water (O)	-215.7